Calculated geometry and vibrations (isolated molecules, Å, at the energy minimum)

CC(=O)O[C@@H](C)C(=O)O, C5H8O4:

Harmonic vibrations (cm^-1): 43, 65, 95, 108, 176, 230, 244, 311, 361, 384, 509, 581, 600, 636, 692, 751, 820, 893, 971, 1032, 1073, 1083, 1138, 1157, 1193, 1277, 1313, 1358, 1411, 1412, 1431, 1480, 1488, 1500, 1511, 1809, 1839, 3058, 3068, 3099, 3144, 3146, 3150, 3184, 3773
Zero-point energy: 83.8 kcal/mol
Entropy at 298.15 K (vibrations below 60 cm^-1 counted as 60): 410.8 J/(mol K)
Rotational constants (GHz): 2.660, 1.216, 1.024

17
CC(=O)O[C@@H](C)C(=O)O
C -1.64 -2.24 -0.62
H 1.59 0.20 1.93
O 1.49 2.15 -0.94
H 2.16 2.14 -1.64
O -0.41 -0.54 0.43
C 0.17 0.76 0.42
C 1.18 0.86 -0.70
O -1.43 -0.01 -1.50
H -2.13 -2.45 0.33
H -0.61 1.51 0.24
C -1.18 -0.82 -0.65
H -2.33 -2.42 -1.44
C 0.83 0.97 1.76
H 0.09 0.90 2.56
O 1.69 -0.07 -1.27
H -0.78 -2.89 -0.70
H 1.30 1.95 1.80

CC(=O)O[C@@H](CB(O)O)C(=O)O, C5H9BO6:

Harmonic vibrations (cm^-1): 45, 54, 74, 77, 100, 104, 166, 206, 220, 296, 306, 355, 432, 448, 493, 556, 601, 608, 617, 661, 704, 734, 752, 786, 836, 915, 957, 998, 1037, 1049, 1074, 1106, 1129, 1191, 1213, 1259, 1274, 1314, 1356, 1411, 1416, 1440, 1450, 1465, 1480, 1487, 1802, 1806, 3045, 3068, 3096, 3106, 3144, 3185, 3723, 3763, 3855
Zero-point energy: 99.8 kcal/mol
Entropy at 298.15 K (vibrations below 60 cm^-1 counted as 60): 474.0 J/(mol K)
Rotational constants (GHz): 1.228, 0.706, 0.555

21
CC(=O)O[C@@H](CB(O)O)C(=O)O
C 0.69 0.49 -0.49
H -1.85 0.55 0.58
H 1.72 0.60 -0.82
C 1.08 -2.44 1.67
H 0.09 -2.45 2.12
C -0.29 0.60 -1.65
O 1.15 2.65 0.33
C 1.34 -1.08 1.11
O 0.50 -0.80 0.09
H 1.83 -2.67 2.42
H 0.89 3.30 0.99
O -2.42 0.28 -0.15
H -0.24 1.61 -2.06
H 0.06 -0.05 -2.46
B -1.81 0.24 -1.36
H -3.47 -0.28 -2.21
O -2.55 -0.11 -2.45
O -0.41 1.48 1.42
C 0.42 1.56 0.54
O 2.18 -0.30 1.49
H 1.10 -3.18 0.88

CC(=O)O[C@@H](CCCO)C(=O)O, C7H12O5:

Harmonic vibrations (cm^-1): 32, 48, 71, 79, 96, 131, 136, 179, 203, 290, 303, 337, 369, 427, 490, 495, 548, 576, 609, 620, 663, 730, 830, 839, 892, 932, 986, 1007, 1014, 1051, 1074, 1110, 1124, 1144, 1182, 1197, 1262, 1293, 1302, 1323, 1355, 1390, 1396, 1401, 1414, 1432, 1447, 1479, 1481, 1487, 1493, 1522, 1787, 1822, 3010, 3037, 3055, 3068, 3072, 3088, 3103, 3118, 3143, 3186, 3767, 3773
Zero-point energy: 123.4 kcal/mol
Entropy at 298.15 K (vibrations below 60 cm^-1 counted as 60): 479.9 J/(mol K)
Rotational constants (GHz): 0.964, 0.818, 0.539

24
CC(=O)O[C@@H](CCCO)C(=O)O
O -2.34 2.32 0.61
C -0.95 0.56 -1.10
C 1.31 0.60 -2.31
O -0.60 -0.60 1.00
H 1.33 -2.89 2.29
H -2.05 2.06 2.85
C -0.58 0.69 0.36
H -0.21 -3.13 1.42
H 0.41 1.13 0.48
H 1.98 -0.02 -2.92
O 2.01 1.15 -1.21
C -1.56 1.56 1.12
H -0.20 -2.26 2.95
H 0.38 -1.12 -1.41
H 2.18 0.45 -0.57
O -1.42 1.44 2.45
H -1.92 0.08 -1.16
O 1.65 -0.70 1.02
C 0.37 -2.45 2.04
H -0.40 -0.53 -2.86
C 0.58 -1.17 1.31
H 1.01 1.45 -2.93
H -1.07 1.57 -1.50
C 0.08 -0.21 -1.93

CC(=O)O[C@@H](Cc1ccccc1)C(=O)O, C11H12O4:

Harmonic vibrations (cm^-1): 25, 36, 43, 64, 75, 98, 106, 157, 178, 235, 306, 346, 364, 400, 410, 492, 511, 575, 583, 603, 629, 642, 697, 710, 733, 768, 828, 856, 860, 923, 957, 966, 988, 1006, 1016, 1020, 1050, 1066, 1072, 1110, 1124, 1172, 1175, 1200, 1231, 1235, 1272, 1286, 1334, 1350, 1362, 1378, 1411, 1426, 1481, 1487, 1488, 1491, 1534, 1634, 1655, 1808, 1837, 3056, 3066, 3092, 3114, 3143, 3167, 3179, 3183, 3188, 3197, 3208, 3772
Zero-point energy: 134.7 kcal/mol
Entropy at 298.15 K (vibrations below 60 cm^-1 counted as 60): 509.5 J/(mol K)
Rotational constants (GHz): 0.953, 0.384, 0.317

27
CC(=O)O[C@@H](Cc1ccccc1)C(=O)O
H 1.77 -0.56 -1.48
C -0.52 1.25 0.39
H 2.02 -4.28 0.64
C 1.94 -2.49 -0.55
O -0.87 0.76 -0.90
H 1.33 -3.13 2.72
H 1.51 1.50 -0.22
C 1.68 -1.13 -0.56
H -2.17 1.08 -3.23
H -1.86 -0.60 -2.79
C -0.82 2.74 0.45
H 1.26 1.46 1.53
O -0.80 3.17 1.72
H 0.87 -0.70 2.69
C -2.46 0.27 -2.55
C -2.20 0.72 -1.15
C 1.29 -0.47 0.60
C 1.17 -1.21 1.78
H -0.97 4.12 1.70
O -1.01 3.45 -0.50
H -1.11 0.75 1.15
H -3.52 0.06 -2.67
C 1.43 -2.57 1.80
O -3.02 1.02 -0.33
H 2.25 -2.99 -1.46
C 0.97 1.00 0.59
C 1.82 -3.22 0.63

CC(=O)O[C@@H](Cc1cccs1)C(=O)O, C9H10O4S:

Harmonic vibrations (cm^-1): 17, 35, 44, 62, 74, 101, 106, 154, 182, 246, 294, 323, 359, 408, 496, 519, 562, 588, 594, 614, 643, 680, 701, 710, 754, 770, 840, 860, 870, 916, 946, 960, 1016, 1055, 1073, 1078, 1099, 1124, 1165, 1185, 1236, 1267, 1283, 1304, 1354, 1369, 1400, 1412, 1428, 1479, 1481, 1484, 1487, 1582, 1809, 1838, 3059, 3066, 3095, 3115, 3142, 3183, 3212, 3226, 3256, 3772
Zero-point energy: 113.7 kcal/mol
Entropy at 298.15 K (vibrations below 60 cm^-1 counted as 60): 506.0 J/(mol K)
Rotational constants (GHz): 0.949, 0.398, 0.322

24
CC(=O)O[C@@H](Cc1cccs1)C(=O)O
H 2.43 -1.78 -2.93
C 1.25 2.05 3.01
O 0.77 -2.60 -1.15
H 1.80 2.22 3.92
O -2.65 -2.31 0.23
H 2.12 3.44 1.62
O -2.17 -1.68 -1.87
C 0.48 2.18 0.83
H -2.20 0.14 1.24
C -0.35 1.20 1.31
C -1.38 0.42 0.57
H -3.35 -2.78 -0.24
C 0.87 -1.47 -1.54
C 1.39 2.67 1.80
O 0.12 -0.46 -1.03
H 1.18 -0.62 -3.45
C -1.93 -1.65 -0.70
H -0.34 -1.47 0.71
S 0.00 0.87 2.97
C 1.78 -0.97 -2.61
C -0.82 -0.85 -0.05
H 2.37 -0.13 -2.24
H -1.80 1.04 -0.22
H 0.43 2.53 -0.19

CC(=O)OC[C@@H](C(=O)O)[C@H]1CO1, C7H10O5:

Harmonic vibrations (cm^-1): 46, 63, 67, 75, 90, 101, 158, 173, 204, 309, 337, 379, 454, 472, 526, 595, 621, 647, 659, 779, 819, 857, 875, 915, 948, 969, 1025, 1071, 1085, 1088, 1113, 1150, 1164, 1175, 1210, 1258, 1273, 1281, 1291, 1327, 1389, 1410, 1430, 1471, 1481, 1488, 1497, 1537, 1809, 1814, 3065, 3081, 3089, 3110, 3144, 3150, 3174, 3183, 3207, 3768
Zero-point energy: 108.6 kcal/mol
Entropy at 298.15 K (vibrations below 60 cm^-1 counted as 60): 471.1 J/(mol K)
Rotational constants (GHz): 1.423, 0.687, 0.575

22
CC(=O)OC[C@@H](C(=O)O)[C@H]1CO1
H -2.45 0.78 -1.91
C 0.90 -0.58 0.54
H -3.84 1.14 -0.86
H 1.55 -0.99 1.31
C -0.04 -1.67 0.08
H 1.19 0.26 -1.47
H -0.97 -3.16 0.71
H -2.55 2.35 -1.10
H 3.48 0.42 0.65
H 3.52 1.13 -1.05
C -2.78 1.29 -1.00
H -0.49 0.20 2.01
O -0.29 -2.56 1.05
C 0.10 0.56 1.17
C -2.03 0.70 0.16
O 2.88 -0.89 -0.92
O -0.54 -1.73 -1.02
O -2.48 -0.09 0.94
O -0.76 1.16 0.19
C 1.74 -0.09 -0.61
H 0.78 1.34 1.49
C 3.09 0.41 -0.36